# Vibrations of C=C[C@@H]1CN[C@@H](CC)C1, C8H15N, calculated (isolated molecules, harmonic)

Vibrational wavenumbers, cm⁻¹: 27, 79, 121, 189, 197, 256, 290, 318, 367, 447, 471, 588, 624, 680, 760, 815, 869, 906, 933, 936, 970, 988, 1011, 1022, 1054, 1074, 1090, 1097, 1143, 1167, 1184, 1226, 1256, 1283, 1296, 1308, 1319, 1329, 1338, 1348, 1396, 1407, 1414, 1445, 1466, 1484, 1498, 1507, 1517, 1519, 1693, 2922, 2944, 3031, 3033, 3056, 3066, 3075, 3099, 3105, 3108, 3115, 3129, 3144, 3236, 3535
Zero-point energy: 576 kJ/mol
Entropy at 298.15 K (vibrations below 60 cm^-1 counted as 60): 401.4 J/(mol K)
Rotational constants (GHz): 4.822, 0.782, 0.712